Computed conformers (gas phase, atoms numbered as in the SMILES, hydrogens last, ±0.4 kJ/mol)

**C=C/C=C/C=C\OC(F)(F)F**

| conformer | shape | energy above the lowest (kJ/mol) |
| --- | --- | --- |
| 1 | C1-C2-C3-C4 180°; C3-C4-C5-C6 -180°; C5-C6-O7-C8 180°; C6-O7-C8-F9 -180° | 0.00 |
| 2 | C1-C2-C3-C4 180°; C3-C4-C5-C6 -1°; C5-C6-O7-C8 180°; C6-O7-C8-F9 60° | 10.44 |
| 3 | C1-C2-C3-C4 28°; C3-C4-C5-C6 180°; C5-C6-O7-C8 176°; C6-O7-C8-F9 180° | 13.00 |
| 4 | C1-C2-C3-C4 -180°; C3-C4-C5-C6 -180°; C5-C6-O7-C8 0°; C6-O7-C8-F9 61° | 21.89 |
| 5 | C1-C2-C3-C4 32°; C3-C4-C5-C6 6°; C5-C6-O7-C8 176°; C6-O7-C8-F9 -180° | 24.20 |

**C=C/C=C\C=C\OC(F)(F)F**

| conformer | shape | energy above the lowest (kJ/mol) |
| --- | --- | --- |
| 1 | C1-C2-C3-C4 180°; C3-C4-C5-C6 -180°; C5-C6-O7-C8 180°; C6-O7-C8-F9 -180° | 0.00 |
| 2 | C1-C2-C3-C4 180°; C3-C4-C5-C6 -180°; C5-C6-O7-C8 1°; C6-O7-C8-F9 180° | 5.05 |
| 3 | C1-C2-C3-C4 -174°; C3-C4-C5-C6 42°; C5-C6-O7-C8 -166°; C6-O7-C8-F9 -179° | 12.19 |
| 4 | C1-C2-C3-C4 42°; C3-C4-C5-C6 -175°; C5-C6-O7-C8 174°; C6-O7-C8-F9 61° | 12.56 |
| 5 | C1-C2-C3-C4 42°; C3-C4-C5-C6 -175°; C5-C6-O7-C8 -2°; C6-O7-C8-F9 62° | 16.89 |